Proton affinities (calculated, isolated molecules, 298.15 K, ±0.5 kcal/mol)

**C=C(C)C=CC1CC1c1ccc(OC)cc1**

ion formed: atom; proton affinity (kcal/mol)
C=C(C)C=CC1CC1c1ccc([OH+]C)cc1: O; 190.0

**C=COCC=CO**

C=C[OH+]CC=CO: O; 194.7

**N#CC(N)C(=O)NCS**

N#CC(N)C(=[OH+])NCS: O; 205.7
N#CC([NH3+])C(=O)NCS: N; 205.1
[NH+]#CC(N)C(=O)NCS: N; 190.3